# Enthalpies of homolysis of CC(C)c1cccc2cc(S)[nH]c12, calculated (gas phase, 298.15 K, some bonds left out, machine-learned potential, ±2 kJ/mol)

| bond | radicals formed | enthalpy of homolysis (kJ/mol) |
| --- | --- | --- |
| C-C | methyl radical, [CH3] + C[CH]c1cccc2cc(S)[nH]c12 | 314.1 |
| C-S | CC(C)c1cccc2c[c][nH]c12 + sulfanyl radical, [SH] | 394.9 |
| C-H | [CH2]C(C)c1cccc2cc(S)[nH]c12 + hydrogen atom, [H] | 418.9 |
| C-H | C[C](C)c1cccc2cc(S)[nH]c12 + hydrogen atom, [H] | 362.7 |
| C-H | CC(C)c1[c]ccc2cc(S)[nH]c12 + hydrogen atom, [H] | 469.8 |
| C-H | CC(C)c1c[c]cc2cc(S)[nH]c12 + hydrogen atom, [H] | 472.5 |
| C-H | CC(C)c1cc[c]c2cc(S)[nH]c12 + hydrogen atom, [H] | 474.6 |
| C-H | CC(C)c1cccc2[c]c(S)[nH]c12 + hydrogen atom, [H] | 503.6 |
| S-H | CC(C)c1cccc2cc([S])[nH]c12 + hydrogen atom, [H] | 297.8 |
| N-H | CC(C)c1cccc2c1[N]C(S)=C2 + hydrogen atom, [H] | 366.1 |